## Reaction enthalpies from bond strengths, calculated (isolated molecules, 298.15 K, bond dissociation enthalpies in kJ/mol, ±2 kJ/mol)

ONCc1cocn1 + CCl → C + ONCc1coc(Cl)n1
Broken: H-C in ONCc1cocn1 497.0, C-Cl in CCl 349.7
Formed: H-C in C 438.0, C-Cl in ONCc1coc(Cl)n1 416.1
ΔH = 846.7 - 854.1 = -7.4 kJ/mol